# Tautomers, computed (gas phase, 298.15 K, ±0.016 to 0.04 eV)

tautomer A	tautomer B	ΔH (A to B) (eV)	ΔG (A to B) (eV)
CN(C)c1ncc(-c2ccccc2)[nH]1	CN(C)c1nc(-c2ccccc2)c[nH]1	-0.041	-0.037
CSC=C(O)c1cccc(C(C)=O)c1	CSCC(=O)c1cccc(C(C)=O)c1	-0.277	-0.273
C=C(O)c1cccc(C(O)=CSC)c1	CSCC(=O)c1cccc(C(C)=O)c1	-0.812	-0.825
C=C(O)c1cccc(C(=O)CSC)c1	CSCC(=O)c1cccc(C(C)=O)c1	-0.529	-0.545
N=C(O)c1ccc2cccc(C(N)=O)c2c1	NC(=O)c1ccc2cccc(C(N)=O)c2c1	-0.535	-0.547
N=C(O)c1ccc2cccc(C(=N)O)c2c1	NC(=O)c1ccc2cccc(C(N)=O)c2c1	-1.074	-1.095
N=C(O)c1cccc2ccc(C(N)=O)cc12	NC(=O)c1ccc2cccc(C(N)=O)c2c1	-0.556	-0.568
C=C(O)OC(=O)C(O)OC=C(O)OC	COC(=O)COC(=O)C(O)OC(C)=O	-2.460	-2.484
C=C(O)OC(=O)C(O)OCC(=O)OC	COC(=O)COC(=O)C(O)OC(C)=O	-1.406	-1.415
C=C(O)OC(O)=C(O)OCC(=O)OC	COC(=O)COC(=O)C(O)OC(C)=O	-2.241	-2.267
COC(O)=COC(=O)C(O)OC(C)=O	COC(=O)COC(=O)C(O)OC(C)=O	-1.196	-1.195
C=C(O)C[SiH2]C(=O)O	CC(=O)C[SiH2]C(=O)O	-0.488	-0.532
CC(O)=C[SiH2]C(=O)O	CC(=O)C[SiH2]C(=O)O	-0.255	-0.293
CC(=O)C=CCc1cccc(-c2ccccc2)c1	CC(=O)CC=Cc1cccc(-c2ccccc2)c1	-0.008	-0.031
CC(O)=CC=Cc1cccc(-c2ccccc2)c1	CC(=O)CC=Cc1cccc(-c2ccccc2)c1	-0.224	-0.241
C=C(O)CC=Cc1cccc(-c2ccccc2)c1	CC(=O)CC=Cc1cccc(-c2ccccc2)c1	-0.493	-0.523
C=C(O)C=CCc1cccc(-c2ccccc2)c1	CC(=O)CC=Cc1cccc(-c2ccccc2)c1	-0.466	-0.505
O=[N+]([O-])c1cccc(CN=c2nncc3[nH]cncc2-3)c1	O=[N+]([O-])c1cccc(CNc2nncc3ncncc23)c1	-1.207	-1.200
O=[N+]([O-])c1cccc(CN=c2nncc3nc[nH]cc2-3)c1	O=[N+]([O-])c1cccc(CNc2nncc3ncncc23)c1	-1.155	-1.130
O=[N+]([O-])c1cccc(CN=c2[nH]ncc3ncncc23)c1	O=[N+]([O-])c1cccc(CNc2nncc3ncncc23)c1	-0.039	-0.029
OC(=NCOc1ccccc1)C1CCC2CCCC2C1	O=C(NCOc1ccccc1)C1CCC2CCCC2C1	-0.626	-0.605
OC(NCOc1ccccc1)=C1CCC2CCCC2C1	O=C(NCOc1ccccc1)C1CCC2CCCC2C1	-1.127	-1.118
FC(F)c1cn[nH]n1	FC(F)c1c[nH]nn1	0.135	0.134
FC(F)c1cnn[nH]1	FC(F)c1c[nH]nn1	-0.082	-0.079
C=CC1=CNC(=CC)C=C1	C=Cc1ccc(CC)nc1	-0.824	-0.823
OC1=NC(c2ccccc2)C1	O=C1CC(c2ccccc2)N1	-0.679	-0.690
OC1=CC(c2ccccc2)N1	O=C1CC(c2ccccc2)N1	-1.379	-1.384
OC(C=CCBr)=CF	O=C(C=CCBr)CF	-0.276	-0.306